Effects of one substituent (computed, gas phase, 298.15 K, from a machine-learned potential, ±2 kJ/mol)

Bond dissociation enthalpy:

substituent,molecule,product,bond dissociation enthalpy (kJ/mol)
carboxy,O=C(O)CCC(=O)OO,O=C(O)C[CH]C(=O)OO + [H],400.1
methoxycarbonyl,COC(=O)CCC(=O)OO,COC(=O)C[CH]C(=O)OO + [H],399.7
phenyl,O=C(CCc1ccccc1)OO,O=C([CH]Cc1ccccc1)OO + [H],395.3
benzyl,O=C(CCCc1ccccc1)OO,O=C([CH]CCc1ccccc1)OO + [H],396.3
isopropyl,CC(C)CCC(=O)OO,CC(C)C[CH]C(=O)OO + [H],391.8
methylthio,CSCCC(=O)OO,CSC[CH]C(=O)OO + [H],386.1
H,CCC(=O)OO,C[CH]C(=O)OO + [H],391.2
trifluoromethyl,O=C(CCC(F)(F)F)OO,O=C([CH]CC(F)(F)F)OO + [H],400.1

substituent,molecule,product,bond dissociation enthalpy (kJ/mol)
isopropenyl,C=C(C)CC(C)OC(C)=O,C=C(C)CC(C)[O] + C[C]=O,424.6
ethyl,CCCC(C)OC(C)=O,CCCC(C)[O] + C[C]=O,423.3
aminomethyl,CC(=O)OC(C)CCN,C[C]=O + CC([O])CCN,424.5
4-cyanophenyl,CC(=O)OC(C)Cc1ccc(C#N)cc1,C[C]=O + CC([O])Cc1ccc(C#N)cc1,425.3
4-methylphenyl,CC(=O)OC(C)Cc1ccc(C)cc1,C[C]=O + Cc1ccc(CC(C)[O])cc1,423.8
chloro,CC(=O)OC(C)CCl,C[C]=O + CC([O])CCl,420.6
formyl,CC(=O)OC(C)CC=O,C[C]=O + CC([O])CC=O,420.7
dihydroxyboryl,CC(=O)OC(C)CB(O)O,C[C]=O + CC([O])CB(O)O,414.2
2-furyl,CC(=O)OC(C)Cc1ccco1,C[C]=O + CC([O])Cc1ccco1,422.0
cyanomethyl,CC(=O)OC(C)CCC#N,C[C]=O + CC([O])CCC#N,421.2
4-(trifluoromethyl)phenyl,CC(=O)OC(C)Cc1ccc(C(F)(F)F)cc1,C[C]=O + CC([O])Cc1ccc(C(F)(F)F)cc1,425.2
4-methoxyphenyl,COc1ccc(CC(C)OC(C)=O)cc1,COc1ccc(CC(C)[O])cc1 + C[C]=O,423.9
bromo,CC(=O)OC(C)CBr,C[C]=O + CC([O])CBr,420.8
isopropyl,CC(=O)OC(C)CC(C)C,C[C]=O + CC(C)CC(C)[O],423.8
chloromethyl,CC(=O)OC(C)CCCl,C[C]=O + CC([O])CCCl,419.9
4-nitrophenyl,CC(=O)OC(C)Cc1ccc([N+](=O)[O-])cc1,C[C]=O + CC([O])Cc1ccc([N+](=O)[O-])cc1,425.7
2-hydroxyethyl,CC(=O)OC(C)CCCO,C[C]=O + CC([O])CCCO,416.8
propargyl,C#CCCC(C)OC(C)=O,C#CCCC(C)[O] + C[C]=O,420.7
4-chlorophenyl,CC(=O)OC(C)Cc1ccc(Cl)cc1,C[C]=O + CC([O])Cc1ccc(Cl)cc1,424.7
methylthio,CSCC(C)OC(C)=O,CSCC(C)[O] + C[C]=O,423.2

Deprotonation enthalpy:

substituent,molecule,product,deprotonation enthalpy (kJ/mol)
acetyl,CC(=O)CNC(=O)c1cccc(C(C)=O)c1,CC(=O)C[N-]C(=O)c1cccc(C(C)=O)c1,1424.0
nitro,CC(=O)c1cccc(C(=O)NC[N+](=O)[O-])c1,CC(=O)c1cccc(C(=O)[N-]C[N+](=O)[O-])c1,1394.5
cyano,CC(=O)c1cccc(C(=O)NCC#N)c1,CC(=O)c1cccc(C(=O)[N-]CC#N)c1,1389.5
carboxy,CC(=O)c1cccc(C(=O)NCC(=O)O)c1,CC(=O)c1cccc(C(=O)[N-]CC(=O)O)c1,1376.5
methylsulfonyl,CC(=O)c1cccc(C(=O)NCS(C)(=O)=O)c1,CC(=O)c1cccc(C(=O)[N-]CS(C)(=O)=O)c1,1386.1
ethynyl,C#CCNC(=O)c1cccc(C(C)=O)c1,C#CC[N-]C(=O)c1cccc(C(C)=O)c1,1429.6
methoxy,COCNC(=O)c1cccc(C(C)=O)c1,COC[N-]C(=O)c1cccc(C(C)=O)c1,1438.8
fluoro,CC(=O)c1cccc(C(=O)NCF)c1,CC(=O)c1cccc(C(=O)[N-]CF)c1,1422.8
methoxycarbonyl,COC(=O)CNC(=O)c1cccc(C(C)=O)c1,COC(=O)C[N-]C(=O)c1cccc(C(C)=O)c1,1442.1
carbamoyl,CC(=O)c1cccc(C(=O)NCC(N)=O)c1,CC(=O)c1cccc(C(=O)[N-]CC(N)=O)c1,1404.7
aminomethyl,CC(=O)c1cccc(C(=O)NCCN)c1,CC(=O)c1cccc(C(=O)[N-]CCN)c1,1447.6
acetoxy,CC(=O)OCNC(=O)c1cccc(C(C)=O)c1,CC(=O)OC[N-]C(=O)c1cccc(C(C)=O)c1,1435.9
methyl,CCNC(=O)c1cccc(C(C)=O)c1,CC[N-]C(=O)c1cccc(C(C)=O)c1,1453.4
ethyl,CCCNC(=O)c1cccc(C(C)=O)c1,CCC[N-]C(=O)c1cccc(C(C)=O)c1,1451.1
dimethylamino,CC(=O)c1cccc(C(=O)NCN(C)C)c1,CC(=O)c1cccc(C(=O)[N-]CN(C)C)c1,1444.4
amino,CC(=O)c1cccc(C(=O)NCN)c1,CC(=O)c1cccc(C(=O)[N-]CN)c1,1441.1
cyclopropyl,CC(=O)c1cccc(C(=O)NCC2CC2)c1,CC(=O)c1cccc(C(=O)[N-]CC2CC2)c1,1446.2
mercapto,CC(=O)c1cccc(C(=O)NCS)c1,CC(=O)c1cccc(C(=O)[N-]CS)c1,1420.5
formyl,CC(=O)c1cccc(C(=O)NCC=O)c1,CC(=O)c1cccc(C(=O)[N-]CC=O)c1,1421.4
isopropyl,CC(=O)c1cccc(C(=O)NCC(C)C)c1,CC(=O)c1cccc(C(=O)[N-]CC(C)C)c1,1450.5